**Conformers of C=C[C@H]1CC[C@H]1C, computed (isolated molecules, atoms numbered as in the SMILES, hydrogens last, machine-learned potential, ±0.1 kcal/mol)**

conformer,shape,ΔE (kcal/mol)
1,C1-C2-C3-C4 130°,0.00
2,C1-C2-C3-C4 136°,0.15
3,C1-C2-C3-C4 6°,0.56
4,C1-C2-C3-C4 67°,2.45